Electron affinities of radicals, computed (isolated molecules, 298.15 K, from a machine-learned potential, ±0.6 kcal/mol):

| radical | anion | electron affinity (kcal/mol) |
| --- | --- | --- |
| Cc1ccc(C([NH])(O)Cc2ccc(N)cc2)cc1 | Cc1ccc(C([NH-])(O)Cc2ccc(N)cc2)cc1 | 41.5 |
| Cc1ccc(C(N)(O)Cc2ccc([NH])cc2)cc1 | Cc1ccc(C(N)(O)Cc2ccc([NH-])cc2)cc1 | 45.1 |
| C#CCNC(=O)[CH]C(F)F | C#CCNC(=O)[CH-]C(F)F | 57.2 |
| Cc1ccc(C(N)([O])Cc2ccc(N)cc2)cc1 | Cc1ccc(C(N)([O-])Cc2ccc(N)cc2)cc1 | 58.1 |
| [CH2]C(=O)Nc1cc(C#N)cc([N+](=O)[O-])c1 | [CH2-]C(=O)Nc1cc(C#N)cc([N+](=O)[O-])c1 | 62.1 |
| [CH2]S(=O)C=NC(=O)CCCO | [CH2-]S(=O)C=NC(=O)CCCO | 64.6 |
| CS(=O)C=NC(=O)[CH]CCO | CS(=O)C=NC(=O)[CH-]CCO | 67.2 |
| [C]#Cc1cocc1Cl | [C-]#Cc1cocc1Cl | 75.5 |
| C=CCNC(=O)[C](C#N)C[N+](=O)[O-] | C=CCNC(=O)[C-](C#N)C[N+](=O)[O-] | 76.2 |
| C#CC[N]C(=O)CC(F)F | C#CC[N-]C(=O)CC(F)F | 78.0 |
| [C]#CCNC(=O)CC(F)F | [C-]#CCNC(=O)CC(F)F | 81.6 |
| CC(=O)[N]c1cc(C#N)cc([N+](=O)[O-])c1 | CC(=O)[N-]c1cc(C#N)cc([N+](=O)[O-])c1 | 86.2 |
| C=CC[N]C(=O)C(C#N)C[N+](=O)[O-] | C=CC[N-]C(=O)C(C#N)C[N+](=O)[O-] | 88.1 |